**Bond strengths (computed, isolated molecules, 298.15 K, ±2 kJ/mol)**

C=CC(OCC=CS)c1cccs1

| bond | radicals formed | bond dissociation enthalpy (kJ/mol) |
| --- | --- | --- |
| C-O | C=C[CH]c1cccs1 + [O]CC=CS | 273.3 |
| C-O | C=CC([O])c1cccs1 + [CH2]C=CS | 296.4 |
| C-H | C=C[C](OCC=CS)c1cccs1 + [H] | 315.8 |
| C-H | C=CC(O[CH]C=CS)c1cccs1 + [H] | 335.1 |
| S-H | C=CC(OCC=C[S])c1cccs1 + [H] | 336.5 |
| C-C | [CH]=C + SC=CCO[CH]c1cccs1 | 356.6 |
| C-S | [CH]=CCOC(C=C)c1cccs1 + [SH] | 366.1 |
| C-C | C=C[CH]OCC=CS + [c]1cccs1 | 378.7 |
| C-C | [CH2]OC(C=C)c1cccs1 + [CH]=CS | 415.1 |
| C-H | C=CC(OCC=[C]S)c1cccs1 + [H] | 437.1 |
| C-H | C=CC(OC[C]=CS)c1cccs1 + [H] | 453.9 |
| C-H | C=[C]C(OCC=CS)c1cccs1 + [H] | 461.6 |
| C-H | [CH]=CC(OCC=CS)c1cccs1 + [H] | 466.0 |
| C-H | C=CC(OCC=CS)c1c[c]cs1 + [H] | 483.0 |
| C-H | C=CC(OCC=CS)c1[c]ccs1 + [H] | 483.1 |
| C-H | C=CC(OCC=CS)c1cc[c]s1 + [H] | 491.0 |

C=CC(OCC=CSC)C(C)(C)C

| bond | radicals formed | bond dissociation enthalpy (kJ/mol) |
| --- | --- | --- |
| C-S | C=CC(OCC=C[S])C(C)(C)C + [CH3] | 279.9 |
| C-O | C=CC([O])C(C)(C)C + [CH2]C=CSC | 289.3 |
| C-C | C=C[CH]OCC=CSC + C[C](C)C | 293.3 |
| C-O | C=C[CH]C(C)(C)C + CSC=CC[O] | 307.6 |
| C-H | C=CC(O[CH]C=CSC)C(C)(C)C + [H] | 329.3 |
| C-H | C=C[C](OCC=CSC)C(C)(C)C + [H] | 355.6 |
| C-S | [CH]=CCOC(C=C)C(C)(C)C + C[S] | 359.3 |
| C-C | C=CC(OCC=CSC)[C](C)C + [CH3] | 370.9 |
| C-H | [CH2]SC=CCOC(C=C)C(C)(C)C + [H] | 392.8 |
| C-C | [CH]=C + CSC=CCO[CH]C(C)(C)C | 407.1 |
| C-C | [CH2]OC(C=C)C(C)(C)C + [CH]=CSC | 412.1 |
| C-H | [CH2]C(C)(C)C(C=C)OCC=CSC + [H] | 429.0 |
| C-H | C=CC(OCC=[C]SC)C(C)(C)C + [H] | 430.1 |
| C-H | C=[C]C(OCC=CSC)C(C)(C)C + [H] | 454.0 |
| C-H | C=CC(OC[C]=CSC)C(C)(C)C + [H] | 457.2 |
| C-H | [CH]=CC(OCC=CSC)C(C)(C)C + [H] | 464.2 |

C=CC(OCC=CSC)c1ccc(OC)cc1

| bond | radicals formed | bond dissociation enthalpy (kJ/mol) |
| --- | --- | --- |
| C-O | C=CC(OCC=CSC)c1ccc([O])cc1 + [CH3] | 268.5 |
| C-O | C=C[CH]c1ccc(OC)cc1 + CSC=CC[O] | 274.7 |
| C-S | C=CC(OCC=C[S])c1ccc(OC)cc1 + [CH3] | 282.2 |
| C-O | C=CC([O])c1ccc(OC)cc1 + [CH2]C=CSC | 291.0 |
| C-H | C=C[C](OCC=CSC)c1ccc(OC)cc1 + [H] | 325.1 |
| C-H | C=CC(O[CH]C=CSC)c1ccc(OC)cc1 + [H] | 334.2 |
| C-S | [CH]=CCOC(C=C)c1ccc(OC)cc1 + C[S] | 359.3 |
| C-C | [CH]=C + COc1ccc([CH]OCC=CSC)cc1 | 361.5 |
| C-C | C=C[CH]OCC=CSC + COc1cc[c]cc1 | 363.3 |
| C-H | [CH2]SC=CCOC(C=C)c1ccc(OC)cc1 + [H] | 392.2 |
| C-H | [CH2]Oc1ccc(C(C=C)OCC=CSC)cc1 + [H] | 407.9 |
| C-C | [CH2]OC(C=C)c1ccc(OC)cc1 + [CH]=CSC | 415.3 |
| C-O | C=CC(OCC=CSC)c1cc[c]cc1 + C[O] | 428.0 |
| C-H | C=CC(OCC=[C]SC)c1ccc(OC)cc1 + [H] | 429.5 |
| C-H | C=CC(OC[C]=CSC)c1ccc(OC)cc1 + [H] | 456.0 |
| C-H | C=[C]C(OCC=CSC)c1ccc(OC)cc1 + [H] | 459.9 |
| C-H | [CH]=CC(OCC=CSC)c1ccc(OC)cc1 + [H] | 466.9 |
| C-H | C=CC(OCC=CSC)c1c[c]c(OC)cc1 + [H] | 470.4 |
| C-H | C=CC(OCC=CSC)c1[c]cc(OC)cc1 + [H] | 470.8 |

C=CC(OCC=C[N+](=O)[O-])C(F)F

| bond | radicals formed | bond dissociation enthalpy (kJ/mol) |
| --- | --- | --- |
| C-N | [CH]=CCOC(C=C)C(F)F + O=[N+][O-] | 300.1 |
| C-O | C=CC([O])C(F)F + [CH2]C=C[N+](=O)[O-] | 300.2 |
| C-O | C=C[CH]C(F)F + [O]CC=C[N+](=O)[O-] | 305.3 |
| C-C | C=C[CH]OCC=C[N+](=O)[O-] + F[CH]F | 317.7 |
| C-H | C=CC(O[CH]C=C[N+](=O)[O-])C(F)F + [H] | 327.3 |
| C-H | C=C[C](OCC=C[N+](=O)[O-])C(F)F + [H] | 350.5 |
| C-C | [CH]=C + O=[N+]([O-])C=CCO[CH]C(F)F | 410.4 |
| C-C | [CH2]OC(C=C)C(F)F + [CH]=C[N+](=O)[O-] | 424.9 |
| C-H | C=CC(OCC=C[N+](=O)[O-])[C](F)F + [H] | 432.2 |
| C-H | C=[C]C(OCC=C[N+](=O)[O-])C(F)F + [H] | 463.5 |
| C-H | [CH]=CC(OCC=C[N+](=O)[O-])C(F)F + [H] | 470.5 |
| C-H | C=CC(OC[C]=C[N+](=O)[O-])C(F)F + [H] | 471.3 |
| C-H | C=CC(OCC=[C][N+](=O)[O-])C(F)F + [H] | 493.4 |
| C-F | C=CC([CH]F)OCC=C[N+](=O)[O-] + [F] | 504.9 |

C=CC(OCC=C[N+](=O)[O-])OC(C)=O

| bond | radicals formed | bond dissociation enthalpy (kJ/mol) |
| --- | --- | --- |
| C-O | C=CC([O])OC(C)=O + [CH2]C=C[N+](=O)[O-] | 294.3 |
| C-N | [CH]=CCOC(C=C)OC(C)=O + O=[N+][O-] | 303.6 |
| C-O | C=C[CH]OCC=C[N+](=O)[O-] + CC([O])=O | 318.1 |
| C-O | C=C[CH]OC(C)=O + [O]CC=C[N+](=O)[O-] | 318.2 |
| C-H | C=CC(O[CH]C=C[N+](=O)[O-])OC(C)=O + [H] | 328.2 |
| C-H | C=C[C](OCC=C[N+](=O)[O-])OC(C)=O + [H] | 371.2 |
| C-C | C=CC(O[C]=O)OCC=C[N+](=O)[O-] + [CH3] | 396.0 |
| C-O | C=CC([O])OCC=C[N+](=O)[O-] + C[C]=O | 411.3 |
| C-H | [CH2]C(=O)OC(C=C)OCC=C[N+](=O)[O-] + [H] | 412.6 |
| C-C | [CH]=C + CC(=O)O[CH]OCC=C[N+](=O)[O-] | 425.5 |
| C-C | [CH2]OC(C=C)OC(C)=O + [CH]=C[N+](=O)[O-] | 429.3 |
| C-H | C=CC(OC[C]=C[N+](=O)[O-])OC(C)=O + [H] | 467.1 |
| C-H | C=[C]C(OCC=C[N+](=O)[O-])OC(C)=O + [H] | 467.4 |
| C-H | [CH]=CC(OCC=C[N+](=O)[O-])OC(C)=O + [H] | 467.8 |
| C-H | C=CC(OCC=[C][N+](=O)[O-])OC(C)=O + [H] | 490.2 |

C=CC(OCC=C[Si](C)(C)C)C(F)F

| bond | radicals formed | bond dissociation enthalpy (kJ/mol) |
| --- | --- | --- |
| C-O | C=C[CH]C(F)F + C[Si](C)(C)C=CC[O] | 304.5 |
| C-O | C=CC([O])C(F)F + [CH2]C=C[Si](C)(C)C | 306.3 |
| C-C | C=C[CH]OCC=C[Si](C)(C)C + F[CH]F | 317.5 |
| C-H | C=CC(O[CH]C=C[Si](C)(C)C)C(F)F + [H] | 341.0 |
| C-H | C=C[C](OCC=C[Si](C)(C)C)C(F)F + [H] | 356.1 |
| C-Si | C=CC(OCC=C[Si](C)C)C(F)F + [CH3] | 382.5 |
| C-C | [CH2]OC(C=C)C(F)F + [CH]=C[Si](C)(C)C | 399.8 |
| C-C | [CH]=C + C[Si](C)(C)C=CCO[CH]C(F)F | 405.4 |
| C-H | [CH2][Si](C)(C)C=CCOC(C=C)C(F)F + [H] | 424.7 |
| C-H | C=CC(OCC=[C][Si](C)(C)C)C(F)F + [H] | 428.9 |
| C-Si | [CH]=CCOC(C=C)C(F)F + C[Si](C)C | 429.1 |
| C-H | C=CC(OCC=C[Si](C)(C)C)[C](F)F + [H] | 429.4 |
| C-H | C=CC(OC[C]=C[Si](C)(C)C)C(F)F + [H] | 448.2 |
| C-H | C=[C]C(OCC=C[Si](C)(C)C)C(F)F + [H] | 459.9 |
| C-H | [CH]=CC(OCC=C[Si](C)(C)C)C(F)F + [H] | 467.3 |
| C-F | C=CC([CH]F)OCC=C[Si](C)(C)C + [F] | 508.5 |

C=CC(OCC=C[Si](C)(C)C)[N+](=O)[O-]

| bond | radicals formed | bond dissociation enthalpy (kJ/mol) |
| --- | --- | --- |
| C-N | C=C[CH]OCC=C[Si](C)(C)C + O=[N+][O-] | 187.3 |
| C-O | C=C[CH][N+](=O)[O-] + C[Si](C)(C)C=CC[O] | 305.2 |
| C-O | C=CC([O])[N+](=O)[O-] + [CH2]C=C[Si](C)(C)C | 310.0 |
| C-H | C=CC(O[CH]C=C[Si](C)(C)C)[N+](=O)[O-] + [H] | 347.1 |
| C-H | C=C[C](OCC=C[Si](C)(C)C)[N+](=O)[O-] + [H] | 348.6 |
| C-Si | C=CC(OCC=C[Si](C)C)[N+](=O)[O-] + [CH3] | 380.4 |
| C-C | [CH]=C + C[Si](C)(C)C=CCO[CH][N+](=O)[O-] | 397.1 |
| C-C | [CH2]OC(C=C)[N+](=O)[O-] + [CH]=C[Si](C)(C)C | 408.9 |
| C-H | C=CC(OCC=[C][Si](C)(C)C)[N+](=O)[O-] + [H] | 424.3 |
| C-H | [CH2][Si](C)(C)C=CCOC(C=C)[N+](=O)[O-] + [H] | 424.6 |
| C-Si | [CH]=CCOC(C=C)[N+](=O)[O-] + C[Si](C)C | 432.7 |
| C-H | C=CC(OC[C]=C[Si](C)(C)C)[N+](=O)[O-] + [H] | 445.8 |
| C-H | C=[C]C(OCC=C[Si](C)(C)C)[N+](=O)[O-] + [H] | 469.7 |
| C-H | [CH]=CC(OCC=C[Si](C)(C)C)[N+](=O)[O-] + [H] | 470.4 |

C=CC(OCC=Cc1ccc(C#N)cc1)C(F)F

| bond | radicals formed | bond dissociation enthalpy (kJ/mol) |
| --- | --- | --- |
| C-O | C=CC([O])C(F)F + [CH2]C=Cc1ccc(C#N)cc1 | 286.1 |
| C-O | C=C[CH]C(F)F + N#Cc1ccc(C=CC[O])cc1 | 303.2 |
| C-C | C=C[CH]OCC=Cc1ccc(C#N)cc1 + F[CH]F | 317.9 |
| C-H | C=CC(O[CH]C=Cc1ccc(C#N)cc1)C(F)F + [H] | 321.3 |
| C-H | C=C[C](OCC=Cc1ccc(C#N)cc1)C(F)F + [H] | 351.5 |
| C-C | [CH]=C + N#Cc1ccc(C=CCO[CH]C(F)F)cc1 | 405.4 |
| C-C | [CH2]OC(C=C)C(F)F + [CH]=Cc1ccc(C#N)cc1 | 413.0 |
| C-H | C=CC(OCC=Cc1ccc(C#N)cc1)[C](F)F + [H] | 430.1 |
| C-H | C=CC(OCC=[C]c1ccc(C#N)cc1)C(F)F + [H] | 430.7 |
| C-H | C=CC(OC[C]=Cc1ccc(C#N)cc1)C(F)F + [H] | 456.2 |
| C-H | C=[C]C(OCC=Cc1ccc(C#N)cc1)C(F)F + [H] | 460.2 |
| C-H | [CH]=CC(OCC=Cc1ccc(C#N)cc1)C(F)F + [H] | 467.1 |
| C-H | C=CC(OCC=Cc1[c]cc(C#N)cc1)C(F)F + [H] | 475.5 |
| C-H | C=CC(OCC=Cc1c[c]c(C#N)cc1)C(F)F + [H] | 479.4 |
| C-C | [CH]=CCOC(C=C)C(F)F + N#Cc1cc[c]cc1 | 491.3 |
| C-F | C=CC([CH]F)OCC=Cc1ccc(C#N)cc1 + [F] | 505.2 |
| C-C | C=CC(OCC=Cc1cc[c]cc1)C(F)F + [C]#N | 560.4 |